Conformers of CNc1cccc(P(C)C)c1C=O (calculated, gas phase, atoms numbered as in the SMILES, hydrogens last, from a machine-learned potential, ±0.1 kcal/mol)

conformer: shape, relative energy (kcal/mol)
1: C1-N2-C3-C4 -3°; C6-C7-P8-C9 -4°; C7-C11-C12-O13 -176°; hydrogen bond N2-H···O13 1.84 Å, 0.00
2: C1-N2-C3-C4 0°; C6-C7-P8-C9 -53°; C7-C11-C12-O13 -179°; hydrogen bond N2-H···O13 1.82 Å, 0.95
3: C1-N2-C3-C4 0°; C6-C7-P8-C9 -61°; C7-C11-C12-O13 -179°; hydrogen bond N2-H···O13 1.83 Å, 1.00
4: C1-N2-C3-C4 0°; C6-C7-P8-C9 -125°; C7-C11-C12-O13 179°; hydrogen bond N2-H···O13 1.82 Å, 3.51